Enthalpies of isomers of C9H11N5O4S (calculated, isolated molecules, 298.15 K, ±0.013 eV):

| isomer | ΔH relative to the lowest isomer listed (eV) |
| --- | --- |
| NS(=O)(=O)c1ccoc1CCc1nnc(/C=N\O)[nH]1 | 0.000 |
| NS(=O)(=O)c1ccoc1CCc1nnc(/C=N/O)[nH]1 | 0.025 |